## Conformers (computed, isolated molecules, atoms numbered as in the SMILES, hydrogens last, from a machine-learned potential, ±0.1 kcal/mol)

### c1cnc2c(c1)C[C@@H]2Oc1cncnc1

conformer: shape | relative energy (kcal/mol)
1: C7-C8-O9-C10 -179°; C8-O9-C10-C11 -169° | 0.00
2: C7-C8-O9-C10 75°; C8-O9-C10-C11 178° | 0.97
3: C7-C8-O9-C10 -57°; C8-O9-C10-C11 106° | 1.94

### c1cnc2c(c1)CC[C@@H](C[C@@H]1CC[C@@H]3SCCC[C@@H]13)C2

1: C8-C9-C10-C11 -64°; C9-C10-C11-C12 -60°; C13 on C14 equatorial; C11 on C19 equatorial | 0.00
2: C8-C9-C10-C11 -57°; C9-C10-C11-C12 -61°; C13 on C14 equatorial; C11 on C19 equatorial | 0.22
3: C8-C9-C10-C11 -178°; C9-C10-C11-C12 178°; C13 on C14 equatorial; C11 on C19 equatorial | 0.52
4: C8-C9-C10-C11 -174°; C9-C10-C11-C12 -80°; C13 on C14 equatorial; C11 on C19 equatorial | 1.00
5: C8-C9-C10-C11 55°; C9-C10-C11-C12 -81°; C13 on C14 equatorial; C11 on C19 equatorial | 1.65

### c1cnc2c(c1)CC[C@@H](C[C@@H]1CC[C@@H]3SCCC[C@H]13)C2

1: C8-C9-C10-C11 -58°; C9-C10-C11-C12 -59°; C13 on C14 axial; C11 on C19 equatorial | 0.00
2: C8-C9-C10-C11 -172°; C9-C10-C11-C12 179°; C13 on C14 axial; C11 on C19 equatorial | 0.02
3: C8-C9-C10-C11 -167°; C9-C10-C11-C12 -77°; C13 on C14 axial; C11 on C19 equatorial | 1.27
4: C8-C9-C10-C11 -170°; C9-C10-C11-C12 -79°; C13 on C14 axial; C11 on C19 equatorial | 1.34
5: C8-C9-C10-C11 -169°; C9-C10-C11-C12 178°; C13 on C14 axial; C11 on C19 equatorial | 2.31

### c1cnc2c(c1)CC[C@@H]1NCC[C@@H]1C2

1: differs in other angles | 0.00
2: differs in other angles | 0.38
3: differs in other angles | 1.16
4: differs in other angles | 1.95
5: differs in other angles | 2.33

### c1cnc2c(c1)CC[C@@H]1NCC[C@H]1C2

1: differs in other angles | 0.00
2: differs in other angles | 0.05
3: differs in other angles | 3.46
4: differs in other angles | 3.57
5: differs in other angles | 5.83

### c1cnc2c(c1)CC[C@@H]1OCCC[C@H]1O2

1: C8 on C9 equatorial; O15 on C14 equatorial | 0.00
2: C8 on C9 equatorial; O15 on C14 equatorial | 1.75
3: C8 on C9 equatorial; O15 on C14 equatorial | 3.68
4: differs in other angles | 6.04
5: differs in other angles | 7.01